## Geometry, computed (gas phase, Å, at the energy minimum)

### CO/C=C(\C)CF, C5H9FO

16
CO/C=C(\C)CF C5H9FO
H 2.64 -1.09 -0.19
C 2.13 -0.15 0.03
H -2.15 2.13 -0.56
F 2.75 0.38 1.16
O -1.53 0.16 -0.35
H 0.75 -1.10 2.28
C 0.68 -0.36 0.28
C -0.19 0.33 -0.46
H -3.33 0.86 -0.93
H 2.30 0.54 -0.80
C 0.29 -1.35 1.32
C -2.29 1.15 -1.02
H -0.79 -1.37 1.45
H 0.13 1.05 -1.20
H 0.62 -2.36 1.05
H -2.02 1.20 -2.07

Rotational constants (GHz): 5.599, 1.276, 1.118

### CC(=O)/C(CCc1ccccc1)=N\O, C11H13NO2

27
CC(=O)/C(CCc1ccccc1)=N\O C11H13NO2
H -1.72 0.82 1.00
O -1.00 3.35 0.46
H 1.00 -0.33 2.27
H 2.40 0.73 0.76
C -2.12 0.83 -0.01
C -1.06 1.11 -1.03
H -0.80 4.17 0.91
H -2.58 -0.12 -0.25
H -2.87 1.62 -0.07
C 0.64 -1.74 -0.79
H -1.48 -3.61 1.07
H 1.00 -1.64 -1.81
H 1.33 0.82 -2.10
H 2.23 2.08 -1.24
C 0.64 -1.01 1.50
C 1.52 1.27 -1.12
C 2.09 0.23 -0.15
H 2.99 -0.20 -0.60
H -0.65 -3.38 -1.25
N 0.27 2.91 0.06
C -0.29 -1.99 1.82
C 0.22 1.83 -0.62
C 1.12 -0.87 0.20
H -0.65 -2.09 2.83
C -0.29 -2.72 -0.48
C -0.76 -2.85 0.83
O -1.16 0.77 -2.18

Rotational constants (GHz): 1.088, 0.526, 0.495